**Bonds broken and formed (computed, gas phase, 298.15 K, bond dissociation enthalpies in kJ/mol, ±2 kJ/mol)**

CCCCCCNC(C)=O + chloromethane (CCl) -> CCCCCCCNC(C)=O + hydrogen chloride (Cl)
Broken: C-H in CCCCCCNC(C)=O 425.5, C-Cl in chloromethane (CCl) 349.7
Formed: C-C in CCCCCCCNC(C)=O 373.7, H-Cl in hydrogen chloride (Cl) 431.1
ΔH = 775.2 - 804.8 = -29.6 kJ/mol

CCCCCCOC(C)=O + hydrogen sulfide (S) -> CCCS + CCCOC(C)=O
Broken: C-C in CCCCCCOC(C)=O 373.2, S-H in hydrogen sulfide (S) 380.5
Formed: C-S in CCCS 312.7, C-H in CCCOC(C)=O 425.9
ΔH = 753.7 - 738.6 = 15.1 kJ/mol